Heats of reaction, calculated (gas phase, 298.15 K, machine-learned potential, ±4 kJ/mol)

{"reaction": "CC(C)c1cc2cccc(CN)c2[nH]1 + O[N+](=O)[O-] ⇌ CC(C)c1cc2cc([N+](=O)[O-])cc(CN)c2[nH]1 + O", "heat_of_reaction_kj_per_mol": -140.9, "gibbs_energy_of_reaction_kj_per_mol": -134.3, "log10_k": 23.5}
{"reaction": "CC(C)c1cc2cccc(CN)c2[nH]1 + ClCl ⇌ CC(C)(Cl)c1cc2cccc(CN)c2[nH]1 + Cl", "heat_of_reaction_kj_per_mol": -137.1, "gibbs_energy_of_reaction_kj_per_mol": -132.1, "log10_k": 23.1}
{"reaction": "CC(C)c1cc2cccc(CN)c2[nH]1 + O[N+](=O)[O-] ⇌ CC(C)c1[nH]c2c(CN)cccc2c1[N+](=O)[O-] + O", "heat_of_reaction_kj_per_mol": -139.2, "gibbs_energy_of_reaction_kj_per_mol": -130.7, "log10_k": 22.9}
{"reaction": "CC(C)c1cc2cccc(CN)c2[nH]1 + C ⇌ CCC + Cc1cc2cccc(CN)c2[nH]1", "heat_of_reaction_kj_per_mol": 16.0, "gibbs_energy_of_reaction_kj_per_mol": 7.4, "log10_k": -1.3}
{"reaction": "CC(C)c1cc2cccc(N(C)C)c2[nH]1 + ClCl ⇌ CN(C)c1cccc2cc(C(C)(C)Cl)[nH]c12 + Cl", "heat_of_reaction_kj_per_mol": -137.7, "gibbs_energy_of_reaction_kj_per_mol": -132.3, "log10_k": 23.2}
{"reaction": "CC(C)c1cc2cccc(N(C)C)c2[nH]1 + O[N+](=O)[O-] ⇌ CC(C)c1cc2c([N+](=O)[O-])ccc(N(C)C)c2[nH]1 + O", "heat_of_reaction_kj_per_mol": -139.3, "gibbs_energy_of_reaction_kj_per_mol": -132.5, "log10_k": 23.2}
{"reaction": "CC(C)c1cc2cccc(N(C)C)c2[nH]1 + C ⇌ CCC + Cc1cc2cccc(N(C)C)c2[nH]1", "heat_of_reaction_kj_per_mol": 15.9, "gibbs_energy_of_reaction_kj_per_mol": 7.3, "log10_k": -1.3}
{"reaction": "CC(C)c1cc2cccc(N(C)C)c2[nH]1 + O[N+](=O)[O-] ⇌ CC(C)c1cc2cc([N+](=O)[O-])cc(N(C)C)c2[nH]1 + O", "heat_of_reaction_kj_per_mol": -141.4, "gibbs_energy_of_reaction_kj_per_mol": -134.8, "log10_k": 23.6}
{"reaction": "CC(C)c1cc2cccc([N+](=O)[O-])c2[nH]1 + ClCl ⇌ CC(C)c1cc2ccc(Cl)c([N+](=O)[O-])c2[nH]1 + Cl", "heat_of_reaction_kj_per_mol": -89.3, "gibbs_energy_of_reaction_kj_per_mol": -87.4, "log10_k": 15.3}
{"reaction": "CC(C)c1cc2cccc([N+](=O)[O-])c2[nH]1 + ClCl ⇌ CC(C)(Cl)c1cc2cccc([N+](=O)[O-])c2[nH]1 + Cl", "heat_of_reaction_kj_per_mol": -132.0, "gibbs_energy_of_reaction_kj_per_mol": -127.1, "log10_k": 22.3}
{"reaction": "CC(C)c1cc2cccc([N+](=O)[O-])c2[nH]1 + O[N+](=O)[O-] ⇌ CC(C)c1cc2cc([N+](=O)[O-])cc([N+](=O)[O-])c2[nH]1 + O", "heat_of_reaction_kj_per_mol": -124.9, "gibbs_energy_of_reaction_kj_per_mol": -118.9, "log10_k": 20.8}
{"reaction": "CC(C)c1cc2cccc([N+](=O)[O-])c2[nH]1 + ClCl ⇌ CC(CCl)c1cc2cccc([N+](=O)[O-])c2[nH]1 + Cl", "heat_of_reaction_kj_per_mol": -117.8, "gibbs_energy_of_reaction_kj_per_mol": -113.9, "log10_k": 20.0}
{"reaction": "CC(C)c1cccc2cc(-c3ccccc3)[nH]c12 + ClCl ⇌ CC(C)c1cccc2cc(-c3ccccc3Cl)[nH]c12 + Cl", "heat_of_reaction_kj_per_mol": -118.7, "gibbs_energy_of_reaction_kj_per_mol": -114.7, "log10_k": 20.1}
{"reaction": "CC(C)c1cccc2cc(-c3ccccc3)[nH]c12 + O[N+](=O)[O-] ⇌ CC(C)c1c([N+](=O)[O-])ccc2cc(-c3ccccc3)[nH]c12 + O", "heat_of_reaction_kj_per_mol": -119.6, "gibbs_energy_of_reaction_kj_per_mol": -112.6, "log10_k": 19.7}
{"reaction": "CC(C)c1cccc2cc(-c3ccccc3)[nH]c12 + ClCl ⇌ CC(C)c1ccc(Cl)c2cc(-c3ccccc3)[nH]c12 + Cl", "heat_of_reaction_kj_per_mol": -129.4, "gibbs_energy_of_reaction_kj_per_mol": -126.8, "log10_k": 22.2}
{"reaction": "CC(C)c1cccc2cc(-c3ccccc3)[nH]c12 + ClCl ⇌ CC(CCl)c1cccc2cc(-c3ccccc3)[nH]c12 + Cl", "heat_of_reaction_kj_per_mol": -124.2, "gibbs_energy_of_reaction_kj_per_mol": -120.4, "log10_k": 21.1}
{"reaction": "CC(C)c1cccc2cc(Br)[nH]c12 + ClCl ⇌ CC(C)c1c(Cl)ccc2cc(Br)[nH]c12 + Cl", "heat_of_reaction_kj_per_mol": -119.9, "gibbs_energy_of_reaction_kj_per_mol": -117.7, "log10_k": 20.6}
{"reaction": "CC(C)c1cccc2cc(Br)[nH]c12 + ClCl ⇌ CC(CCl)c1cccc2cc(Br)[nH]c12 + Cl", "heat_of_reaction_kj_per_mol": -123.4, "gibbs_energy_of_reaction_kj_per_mol": -119.7, "log10_k": 21.0}
{"reaction": "CC(C)c1cccc2cc(Br)[nH]c12 + O[N+](=O)[O-] ⇌ CC(C)c1ccc([N+](=O)[O-])c2cc(Br)[nH]c12 + O", "heat_of_reaction_kj_per_mol": -132.0, "gibbs_energy_of_reaction_kj_per_mol": -125.4, "log10_k": 22.0}
{"reaction": "CC(C)c1cccc2cc(C#N)[nH]c12 + ClCl ⇌ CC(C)(Cl)c1cccc2cc(C#N)[nH]c12 + Cl", "heat_of_reaction_kj_per_mol": -137.8, "gibbs_energy_of_reaction_kj_per_mol": -131.2, "log10_k": 23.0}
{"reaction": "CC(C)c1cccc2cc(C#N)[nH]c12 + ClCl ⇌ CC(C)c1c(Cl)ccc2cc(C#N)[nH]c12 + Cl", "heat_of_reaction_kj_per_mol": -118.7, "gibbs_energy_of_reaction_kj_per_mol": -116.6, "log10_k": 20.4}
{"reaction": "CC(C)c1cccc2cc(C#N)[nH]c12 + O[N+](=O)[O-] ⇌ CC(C)c1cc([N+](=O)[O-])cc2cc(C#N)[nH]c12 + O", "heat_of_reaction_kj_per_mol": -133.1, "gibbs_energy_of_reaction_kj_per_mol": -126.3, "log10_k": 22.1}